Conformers (computed, gas phase, atoms numbered as in the SMILES, hydrogens last, ±0.1 kcal/mol):

**CC(=O)C/C(=C/c1ccc(Cl)cc1)C1CC1**

| conformer | shape | ΔE (kcal/mol) |
| --- | --- | --- |
| 1 | C1-C2-C4-C5 176°; C2-C4-C5-C6 113°; C5-C6-C7-C8 38°; C4-C5-C14-C15 -136° | 0.00 |
| 2 | C1-C2-C4-C5 -72°; C2-C4-C5-C6 114°; C5-C6-C7-C8 -149°; C4-C5-C14-C15 -137° | 0.34 |
| 3 | C1-C2-C4-C5 165°; C2-C4-C5-C6 93°; C5-C6-C7-C8 144°; C4-C5-C14-C15 63° | 0.92 |

**CC(=O)C/C=C(/B(O)O)C1CC1**

| conformer | shape | ΔE (kcal/mol) |
| --- | --- | --- |
| 1 | C1-C2-C4-C5 55°; C2-C4-C5-C6 109°; C5-C6-B7-O8 0°; C6-B7-O8-H19 179°; C6-B7-O9-H20 -3° | 0.00 |
| 2 | C1-C2-C4-C5 74°; C2-C4-C5-C6 84°; C5-C6-B7-O8 172°; C6-B7-O8-H19 2°; C6-B7-O9-H20 179° | 0.50 |
| 3 | C1-C2-C4-C5 47°; C2-C4-C5-C6 108°; C5-C6-B7-O8 23°; C6-B7-O8-H19 4°; C6-B7-O9-H20 179° | 3.06 |

**CC(=O)C/C=C(\B(O)O)C1CC1**

| conformer | shape | ΔE (kcal/mol) |
| --- | --- | --- |
| 1 | C1-C2-C4-C5 93°; C2-C4-C5-C6 90°; C5-C6-B7-O8 142°; C6-B7-O8-H19 178°; C6-B7-O9-H20 -4°; hydrogen bond O9-H···O3 1.82 Å | 0.00 |
| 2 | C1-C2-C4-C5 86°; C2-C4-C5-C6 -110°; C5-C6-B7-O8 18°; C6-B7-O8-H19 -180°; C6-B7-O9-H20 3° | 2.74 |
| 3 | C1-C2-C4-C5 -168°; C2-C4-C5-C6 77°; C5-C6-B7-O8 -174°; C6-B7-O8-H19 178°; C6-B7-O9-H20 -178° | 8.25 |
| 4 | C1-C2-C4-C5 37°; C2-C4-C5-C6 102°; C5-C6-B7-O8 -17°; C6-B7-O8-H19 -179°; C6-B7-O9-H20 179° | 8.65 |

**CC(=O)C/C=C(/C(F)F)C1CC1**

| conformer | shape | ΔE (kcal/mol) |
| --- | --- | --- |
| 1 | C1-C2-C4-C5 -170°; C2-C4-C5-C6 123°; C5-C6-C7-F8 118°; C5-C6-C10-C11 -52° | 0.00 |
| 2 | C1-C2-C4-C5 -168°; C2-C4-C5-C6 -107°; C5-C6-C7-F8 120°; C5-C6-C10-C11 118° | 0.06 |
| 3 | C1-C2-C4-C5 84°; C2-C4-C5-C6 -110°; C5-C6-C7-F8 116°; C5-C6-C10-C11 -123° | 0.19 |
| 4 | C1-C2-C4-C5 74°; C2-C4-C5-C6 109°; C5-C6-C7-F8 117°; C5-C6-C10-C11 -117° | 0.47 |
| 5 | C1-C2-C4-C5 51°; C2-C4-C5-C6 107°; C5-C6-C7-F8 -11°; C5-C6-C10-C11 -49° | 0.88 |

**CC(=O)C/C=C(\C(F)F)C1CC1**

| conformer | shape | ΔE (kcal/mol) |
| --- | --- | --- |
| 1 | C1-C2-C4-C5 174°; C2-C4-C5-C6 -55°; C5-C6-C7-F8 -146°; C5-C6-C10-C11 -25° | 0.00 |
| 2 | C1-C2-C4-C5 74°; C2-C4-C5-C6 82°; C5-C6-C7-F8 110°; C5-C6-C10-C11 -23° | 0.19 |
| 3 | C1-C2-C4-C5 73°; C2-C4-C5-C6 77°; C5-C6-C7-F8 119°; C5-C6-C10-C11 93° | 0.37 |
| 4 | C1-C2-C4-C5 -104°; C2-C4-C5-C6 118°; C5-C6-C7-F8 -63°; C5-C6-C10-C11 30° | 0.48 |

**CC(=O)C/C=C(/C1CC1)N(C)C**

| conformer | shape | ΔE (kcal/mol) |
| --- | --- | --- |
| 1 | C1-C2-C4-C5 -58°; C2-C4-C5-C6 -31°; C5-C6-C7-C8 -18°; C5-C6-N10-C11 -76° | 0.00 |
| 2 | C1-C2-C4-C5 58°; C2-C4-C5-C6 32°; C5-C6-C7-C8 -28°; C5-C6-N10-C11 79° | 0.56 |
| 3 | C1-C2-C4-C5 -84°; C2-C4-C5-C6 112°; C5-C6-C7-C8 90°; C5-C6-N10-C11 82° | 0.99 |